Heats of reaction, computed (isolated molecules, 298.15 K, ±0.04 eV):

reaction	reaction enthalpy (eV)	Gibbs energy of reaction (eV)
CSCC=CC(=O)Cc1ccccc1 + water, O = CSCC(O)CC(=O)Cc1ccccc1	-0.423	0.091
CSCC=CC(=O)Cc1ccccc1 + methanol, CO = COC(O)(C=CCSC)Cc1ccccc1	-0.250	0.290
CSCC=CC(=O)Cc1ccccc1 + nitric acid, O[N+](=O)[O-] = CSCC=CC(=O)Cc1ccc([N+](=O)[O-])cc1 + water, O	-1.247	-1.203
CSCC=CC(=O)Cc1ccccc1 + water, O = CSCC=CC(O)(O)Cc1ccccc1	-0.077	0.411
CSCC=CC(=O)Cc1ccccc1 + chlorine, ClCl = CSCC=CC(=O)Cc1cccc(Cl)c1 + hydrogen chloride, Cl	-1.258	-1.229
CSCC=CC(=O)Cc1ccccc1 + hydroxylamine, NO = CSCC=CC(Cc1ccccc1)=NO + water, O	-0.530	-0.458
CSCC=CC(=O)Cc1ccccc1 + water, O = CSCCC(O)C(=O)Cc1ccccc1	-0.396	0.112
CSCC=CC(=O)Cc1ccccc1 + chlorine, ClCl = CSC(Cl)C=CC(=O)Cc1ccccc1 + hydrogen chloride, Cl	-1.195	-1.151
N#CCC(=O)C=CCC(N)=O + hydrogen cyanide, C#N = N#CCC(O)(C#N)C=CCC(N)=O	-0.415	0.062
N#CCC(=O)C=CCC(N)=O + water, O = ammonia, N + N#CCC(=O)C=CCC(=O)O	0.075	0.047
N#CCC(=O)C=CCC(N)=O + chlorine, ClCl = N#CC(Cl)C(=O)C=CCC(N)=O + hydrogen chloride, Cl	-0.913	-0.885
N#CCC(=O)C=CCC(N)=O + chlorine, ClCl = N#CCC(=O)C=CC(Cl)C(N)=O + hydrogen chloride, Cl	-1.119	-1.123
N#CCC(=O)C=CCC(N)=O + hydrogen, [H][H] = N#CCC(=O)CCCC(N)=O	-1.308	-0.925
N#CCC(=O)C=CCC(N)=O + methane, C = CC=CCC(N)=O + N#CCC=O	0.490	0.322
N#CCC(=O)C=CCC(N)=O + methane, C = acetamide, CC(N)=O + CC=CC(=O)CC#N	0.093	-0.092
N#CCC(=O)C=CCC(N)=O + water, O = N#CCC(=O)C(O)CCC(N)=O	-0.503	0.007
N#CCC(=O)C=CCCc1ccccc1 + chlorine, ClCl = N#CCC(=O)C=CCCc1ccccc1Cl + hydrogen chloride, Cl	-1.318	-1.276
N#CCC(=O)C=CCCc1ccccc1 + chlorine, ClCl = N#CCC(=O)C=CCCc1cccc(Cl)c1 + hydrogen chloride, Cl	-1.264	-1.228
N#CCC(=O)C=CCCc1ccccc1 + hydrogen cyanide, C#N = N#CCC(O)(C#N)C=CCCc1ccccc1	-0.410	0.088
N#CCC(=O)C=CCCc1ccccc1 + water, O = N#CCC(=O)C(O)CCCc1ccccc1	-0.345	0.147
N#CCC(=O)C=CCCc1ccccc1 + water, O = NC(=O)CC(=O)C=CCCc1ccccc1	-0.908	-0.402
N#CCC(=O)C=CCCc1ccccc1 + nitric acid, O[N+](=O)[O-] = N#CCC(=O)C=CCCc1ccc([N+](=O)[O-])cc1 + water, O	-1.331	-1.258
N#CCC(=O)C=CCCc1ccccc1 + 1,3-butadiene, C=CC=C = N#CCC(=O)C1CC=CCC1CCc1ccccc1	-1.558	-0.930
N#CCC(=O)C=CCCc1ccccc1 + nitric acid, O[N+](=O)[O-] = N#CCC(=O)C=CCCc1cccc([N+](=O)[O-])c1 + water, O	-1.341	-1.261